Computed proton affinities of N#CCC=CC(=O)CN (isolated molecules, 298.15 K, machine-learned potential, ±0.02 eV)

ion formed	atom	proton affinity (eV)
N#CCC=CC(=O)C[NH3+]	N	9.599
[NH+]#CCC=CC(=O)CN	N	8.389